# Conformers (computed, gas phase, atoms numbered as in the SMILES, hydrogens last, from a machine-learned potential, ±0.1 kcal/mol)

## O=C(O[C@H]1CCCc2cncnc21)N1CCC[C@H]2CCC[C@@H]21

conformer: shape | ΔE (kcal/mol)
- 1: O1-C2-O3-C4 0°; C2-O3-C4-C5 83°; O1-C2-N14-C15 16° | 0.00
- 2: O1-C2-O3-C4 -4°; C2-O3-C4-C5 86°; O1-C2-N14-C15 -161° | 0.50
- 3: O1-C2-O3-C4 -4°; C2-O3-C4-C5 86°; O1-C2-N14-C15 11° | 0.65
- 4: O1-C2-O3-C4 7°; C2-O3-C4-C5 -76°; O1-C2-N14-C15 -155° | 1.01
- 5: O1-C2-O3-C4 -5°; C2-O3-C4-C5 91°; O1-C2-N14-C15 -164° | 1.28

## O=C(O[C@H]1CCCc2cncnc21)N1CCC[C@@H]2CCC[C@@H]21

- 1: O1-C2-O3-C4 -2°; C2-O3-C4-C5 84°; O1-C2-N14-C15 167° | 0.00
- 2: O1-C2-O3-C4 10°; C2-O3-C4-C5 -76°; O1-C2-N14-C15 -8° | 0.49
- 3: O1-C2-O3-C4 -7°; C2-O3-C4-C5 89°; O1-C2-N14-C15 -11° | 0.54
- 4: O1-C2-O3-C4 6°; C2-O3-C4-C5 -76°; O1-C2-N14-C15 173° | 1.00

## O=C(O[C@H]1CCN1)[C@H]1CCO[C@]2(C#Cc3ccnnc3)CNO[C@H]12

- 1: O1-C2-O3-C4 1°; C2-O3-C4-C5 -174°; O1-C2-C8-C9 7°; C2 on C8 axial; C13 on C12 axial; C21 on C12 equatorial; O23 on C24 axial | 0.00
- 2: O1-C2-O3-C4 1°; C2-O3-C4-C5 -176°; O1-C2-C8-C9 -6°; C2 on C8 axial; C13 on C12 axial; C21 on C12 equatorial; O23 on C24 axial | 0.81
- 3: O1-C2-O3-C4 -1°; C2-O3-C4-C5 80°; O1-C2-C8-C9 -155°; C2 on C8 axial; C13 on C12 axial; C21 on C12 equatorial; O23 on C24 axial | 2.96
- 4: O1-C2-O3-C4 -1°; C2-O3-C4-C5 -173°; O1-C2-C8-C9 -76° | 5.22
- 5: O1-C2-O3-C4 -2°; C2-O3-C4-C5 -169°; O1-C2-C8-C9 -46° | 5.68